# Enthalpies of homolysis, computed (gas phase, 298.15 K, from a machine-learned potential, ±0.02 eV)

## C=CC1CCCOC1

bond: radicals formed, enthalpy of homolysis (eV)
C-H: C=C[C]1CCCOC1 + [H], 3.688
C-H: C=CC1[CH]OCCC1 + [H], 4.172
C-H: C=CC1CC[CH]OC1 + [H], 4.205
C-H: C=CC1[CH]CCOC1 + [H], 4.309
C-H: C=CC1C[CH]COC1 + [H], 4.350
C-C: [CH]=C + [CH]1CCCOC1, 4.382
C-H: C=[C]C1CCCOC1 + [H], 4.676
C-H: [CH]=CC1CCCOC1 + [H], 4.818

## CC(=O)Oc1cccc(S(=O)(=O)NCCN)c1

N-S: CC(=O)Oc1cccc([S](=O)=O)c1 + [NH]CCN, 3.404
C-O: C[C]=O + NCCNS(=O)(=O)c1cccc([O])c1, 3.486
C-C: [CH2]NS(=O)(=O)c1cccc(OC(C)=O)c1 + [CH2]N, 3.586
C-S: CC(=O)Oc1c[c]ccc1 + NCCN[S](=O)=O, 3.790
C-N: [CH2]CNS(=O)(=O)c1cccc(OC(C)=O)c1 + [NH2], 3.905
C-H: CC(=O)Oc1cccc(S(=O)(=O)NC[CH]N)c1 + [H], 4.134
C-N: CC(=O)Oc1cccc(S([NH])(=O)=O)c1 + [CH2]CN, 4.138
C-H: CC(=O)Oc1cccc(S(=O)(=O)N[CH]CN)c1 + [H], 4.147
C-C: [CH3] + NCCNS(=O)(=O)c1cccc(O[C]=O)c1, 4.182
C-H: [CH2]C(=O)Oc1cccc(S(=O)(=O)NCCN)c1 + [H], 4.278
N-H: CC(=O)Oc1cccc(S(=O)(=O)NCC[NH])c1 + [H], 4.367
C-O: CC([O])=O + NCCNS(=O)(=O)c1c[c]ccc1, 4.447
N-H: CC(=O)Oc1cccc(S(=O)(=O)[N]CCN)c1 + [H], 4.512
C-H: CC(=O)Oc1c[c]cc(S(=O)(=O)NCCN)c1 + [H], 4.913
C-H: CC(=O)Oc1[c]ccc(S(=O)(=O)NCCN)c1 + [H], 4.989
C-H: CC(=O)Oc1cc[c]c(S(=O)(=O)NCCN)c1 + [H], 5.017
C-H: CC(=O)Oc1[c]c(S(=O)(=O)NCCN)ccc1 + [H], 5.023

## CC#CCC(N)N

C-C: [CH2]C#CC + N[CH]N, 3.163
C-N: CC#CC[CH]N + [NH2], 3.637
C-H: CC#C[CH]C(N)N + [H], 3.899
C-H: [CH2]C#CCC(N)N + [H], 3.948
C-H: CC#CC[C](N)N + [H], 3.977
N-H: CC#CCC([NH])N + [H], 4.380
C-C: [CH3] + [C]#CCC(N)N, 5.421
C-C: [C]#CC + [CH2]C(N)N, 5.456

## NC(=O)CC(N)CC1CC1

C-C: N[CH]CC(N)=O + [CH2]C1CC1, 3.498
C-C: [CH2]C(N)=O + N[CH]CC1CC1, 3.555
C-N: NC(=O)C[CH]CC1CC1 + [NH2], 3.863
C-C: N[C]=O + [CH2]C(N)CC1CC1, 3.923
C-H: N[C](CC(N)=O)CC1CC1 + [H], 3.945
C-H: NC(=O)[CH]C(N)CC1CC1 + [H], 4.182
C-H: NC(=O)CC(N)[CH]C1CC1 + [H], 4.261
C-C: [CH2]C(N)CC(N)=O + [CH]1CC1, 4.322
C-N: [NH2] + NC(C[C]=O)CC1CC1, 4.361
N-H: [NH]C(CC(N)=O)CC1CC1 + [H], 4.367
C-H: NC(=O)CC(N)C[C]1CC1 + [H], 4.596
C-H: NC(=O)CC(N)CC1[CH]C1 + [H], 4.732
N-H: [NH]C(=O)CC(N)CC1CC1 + [H], 4.928

## C=CN1CCC(S(C)(=O)=O)CC1=O

C-S: C=CN1CC[CH]CC1=O + C[S](=O)=O, 3.084
C-S: C=CN1CCC([S](=O)=O)CC1=O + [CH3], 3.134
C-H: C=CN1[CH]CC(S(C)(=O)=O)CC1=O + [H], 4.046
C-H: C=CN1CCC(S(C)(=O)=O)[CH]C1=O + [H], 4.077
C-H: C=CN1CC[C](S(C)(=O)=O)CC1=O + [H], 4.245
C-H: C=CN1C[CH]C(S(C)(=O)=O)CC1=O + [H], 4.335
C-H: [CH2]S(=O)(=O)C1CCN(C=C)C(=O)C1 + [H], 4.545
C-N: [CH]=C + CS(=O)(=O)C1CC[N]C(=O)C1, 4.702
C-H: [CH]=CN1CCC(S(C)(=O)=O)CC1=O + [H], 4.856
C-H: C=[C]N1CCC(S(C)(=O)=O)CC1=O + [H], 4.876